# Enthalpies of isomers (calculated, gas phase, 298.15 K, from a machine-learned potential, ±0.2 kcal/mol)

## C9H13N3O3S

isomer,ΔH relative to the lowest isomer listed (kcal/mol)
O=S(=O)(c1ncncn1)[C@H]1C[C@H](CCO)C1,0.7
O=S(=O)(c1ncncn1)[C@H]1C[C@@H](CCO)C1,0.0

## C8H8O2

isomer,ΔH relative to the lowest isomer listed (kcal/mol)
C#CCOC(=O)/C=C\C=C,1.6
C#CCOC(=O)/C=C/C=C,0.0

## C8H6N2O

isomer,ΔH relative to the lowest isomer listed (kcal/mol)
C=C/C=C(/C#N)C(=O)CC#N,2.5
C=C/C=C(\C#N)C(=O)CC#N,0.0